Reaction enthalpies from bond strengths (calculated, isolated molecules, 298.15 K, bond dissociation enthalpies in kcal/mol, machine-learned potential, ±0.4 kcal/mol)

BrCSSCBr + ammonia, N → NCSSCBr + hydrogen bromide, Br; broken C-Br in BrCSSCBr 63.4, N-H in ammonia, N 107.2; formed C-N in NCSSCBr 83.7, Br-H in hydrogen bromide, Br 87.2; ΔH 170.6 - 170.9 = -0.3 kcal/mol